Bonds broken and formed (computed, isolated molecules, 298.15 K, bond dissociation enthalpies in kJ/mol, machine-learned potential, ±2 kJ/mol):

COc1cnsn1 + O (water) -> COO (methyl hydroperoxide) + c1cnsn1; broken O-C in COc1cnsn1 445, O-H in O (water) 496; formed O-O in COO (methyl hydroperoxide) 184, C-H in c1cnsn1 474; ΔH 941 - 658 = 283 kJ/mol

Sc1cccc(Br)n1 + CCl (chloromethane) -> C (methane) + Sc1cc(Cl)cc(Br)n1; broken H-C in Sc1cccc(Br)n1 471, C-Cl in CCl (chloromethane) 350; formed H-C in C (methane) 438, C-Cl in Sc1cc(Cl)cc(Br)n1 401; ΔH 821 - 839 = -18 kJ/mol

CC(=O)Cc1cncs1 + Cl (hydrogen chloride) -> CC(=O)Cc1scnc1Cl + [H][H] (hydrogen); broken C-H in CC(=O)Cc1cncs1 478, Cl-H in Cl (hydrogen chloride) 431; formed C-Cl in CC(=O)Cc1scnc1Cl 411, H-H in [H][H] (hydrogen) 435; ΔH 909 - 846 = 63 kJ/mol